# Calculated enthalpies of isomers (gas phase, 298.15 K)

## C4H5N5O2 (±0.9 kJ/mol)

| isomer | ΔH relative to the lowest isomer listed (kJ/mol) |
| --- | --- |
| CC(=O)n1nnnc1/C=N/O | 4 |
| CC(=O)n1nnnc1/C=N\O | 0 |

## C3H3N5O3 (±2 kJ/mol)

| isomer | ΔH relative to the lowest isomer listed (kJ/mol) |
| --- | --- |
| O=C(O)O/N=C\c1nnn[nH]1 | 185 |
| NC(=O)c1n[nH]c([N+](=O)[O-])n1 | 220 |
| NC(=O)n1nnnc1C(=O)O | 1 |
| NC(=O)OC(=O)c1nnn[nH]1 | 11 |
| NC(=O)c1nnn(C(=O)O)n1 | 0 |

## C7H10O2 (±0.8 kJ/mol)

| isomer | ΔH relative to the lowest isomer listed (kJ/mol) |
| --- | --- |
| CC(=O)C/C=C\CC=O | 2 |
| CC(=O)C/C=C/CC=O | 0 |

## C11H11F3OS (±3 kJ/mol)

| isomer | ΔH relative to the lowest isomer listed (kJ/mol) |
| --- | --- |
| COCC(=S)Cc1ccc(C(F)(F)F)cc1 | 71 |
| Cc1ccc(COC(=S)CC(F)(F)F)cc1 | 0 |
| CS/C=C/OCc1ccc(C(F)(F)F)cc1 | 74 |
| C[S@](=O)[C@@H]1C[C@H]1c1ccc(C(F)(F)F)cc1 | 107 |